Bond strengths (calculated, isolated molecules, 298.15 K, ±0.6 kcal/mol)

CCOc1coc(NC)n1

bond: radicals formed | bond dissociation enthalpy (kcal/mol)
- C-O: ethyl radical ([CH2]C) + CNc1nc([O])co1 | 55.6
- C-N: CCOc1coc([NH])n1 + methyl radical ([CH3]) | 64.8
- N-H: CCOc1coc([N]C)n1 + hydrogen atom ([H]) | 82.0
- C-C: methyl radical ([CH3]) + [CH2]Oc1coc(NC)n1 | 89.2
- C-H: [CH2]Nc1nc(OCC)co1 + hydrogen atom ([H]) | 93.7
- C-H: C[CH]Oc1coc(NC)n1 + hydrogen atom ([H]) | 96.8
- C-H: [CH2]COc1coc(NC)n1 + hydrogen atom ([H]) | 103.3
- C-O: CC[O] + CNc1n[c]co1 | 107.5
- C-N: CCOc1co[c]n1 + C[NH] | 112.5
- C-H: CCOc1[c]oc(NC)n1 + hydrogen atom ([H]) | 113.7

CCOc1csc(O)c1

- C-O: ethyl radical ([CH2]C) + [O]c1csc(O)c1 | 60.2
- O-H: CCOc1csc([O])c1 + hydrogen atom ([H]) | 69.1
- C-C: methyl radical ([CH3]) + [CH2]Oc1csc(O)c1 | 89.4
- C-H: C[CH]Oc1csc(O)c1 + hydrogen atom ([H]) | 96.7
- C-H: [CH2]COc1csc(O)c1 + hydrogen atom ([H]) | 102.8
- C-O: CC[O] + Oc1c[c]cs1 | 103.2
- C-O: CCOc1c[c]sc1 + hydroxyl radical ([OH]) | 110.8
- C-H: CCOc1[c]sc(O)c1 + hydrogen atom ([H]) | 116.3
- C-H: CCOc1[c]c(O)sc1 + hydrogen atom ([H]) | 117.5

CCOc1n[nH]c(Br)c1C(=O)NC(F)(F)F

- C-O: ethyl radical ([CH2]C) + [O]c1n[nH]c(Br)c1C(=O)NC(F)(F)F | 68.6
- C-Br: CCOc1n[nH][c]c1C(=O)NC(F)(F)F + bromine atom ([Br]) | 86.2
- C-C: methyl radical ([CH3]) + [CH2]Oc1n[nH]c(Br)c1C(=O)NC(F)(F)F | 91.7
- C-H: C[CH]Oc1n[nH]c(Br)c1C(=O)NC(F)(F)F + hydrogen atom ([H]) | 98.6
- C-N: CCOc1n[nH]c(Br)c1[C]=O + [NH]C(F)(F)F | 98.8
- N-H: CCOC1=N[N]C(Br)=C1C(=O)NC(F)(F)F + hydrogen atom ([H]) | 99.9
- C-H: [CH2]COc1n[nH]c(Br)c1C(=O)NC(F)(F)F + hydrogen atom ([H]) | 103.1
- C-N: CCOc1n[nH]c(Br)c1C([NH])=O + F[C](F)F | 107.6
- C-O: CC[O] + O=C(NC(F)(F)F)c1[c]n[nH]c1Br | 112.0
- N-H: CCOc1n[nH]c(Br)c1C(=O)[N]C(F)(F)F + hydrogen atom ([H]) | 115.1
- C-C: CCOc1[c]c(Br)[nH]n1 + O=[C]NC(F)(F)F | 115.5
- C-F: CCOc1n[nH]c(Br)c1C(=O)N[C](F)F + fluorine atom ([F]) | 125.4

CCOc1nc(C(=NO)C(N)=O)c2c(n1)C(NN)N2

- C-N: CCOc1nc2c(c(C(=NO)C(N)=O)n1)N[CH]2 + [NH]N | 65.2
- C-O: ethyl radical ([CH2]C) + NNC1Nc2c(C(=NO)C(N)=O)nc([O])nc21 | 67.6
- N-O: CCOc1nc(C(=[N])C(N)=O)c2c(n1)C(NN)N2 + hydroxyl radical ([OH]) | 68.1
- N-N: CCOc1nc(C(=NO)C(N)=O)c2c(n1)C([NH])N2 + amino radical ([NH2]) | 68.7
- N-H: CCOc1nc(C(=NO)C(N)=O)c2c(n1)C([N]N)N2 + hydrogen atom ([H]) | 82.5
- N-H: CCOc1nc(C(=NO)C(N)=O)c2c(n1)C(N[NH])N2 + hydrogen atom ([H]) | 85.6
- O-H: CCOc1nc(C(=N[O])C(N)=O)c2c(n1)C(NN)N2 + hydrogen atom ([H]) | 85.7
- C-H: CCOc1nc2c(c(C(=NO)C(N)=O)n1)N[C]2NN + hydrogen atom ([H]) | 86.3
- C-C: methyl radical ([CH3]) + [CH2]Oc1nc(C(=NO)C(N)=O)c2c(n1)C(NN)N2 | 90.6
- N-H: CCOc1nc(C(=NO)C(N)=O)c2c(n1)C(NN)[N]2 + hydrogen atom ([H]) | 95.3
- C-H: C[CH]Oc1nc(C(=NO)C(N)=O)c2c(n1)C(NN)N2 + hydrogen atom ([H]) | 98.0
- C-C: CCOc1nc([C]=NO)c2c(n1)C(NN)N2 + N[C]=O | 99.6
- C-H: [CH2]COc1nc(C(=NO)C(N)=O)c2c(n1)C(NN)N2 + hydrogen atom ([H]) | 102.9
- C-N: CCOc1nc(C([C]=O)=NO)c2c(n1)C(NN)N2 + amino radical ([NH2]) | 104.9
- C-O: CC[O] + NNC1Nc2c(C(=NO)C(N)=O)n[c]nc21 | 107.5
- C-C: CCOc1n[c]c2c(n1)C(NN)N2 + NC(=O)[C]=NO | 115.5
- N-H: CCOc1nc(C(=NO)C([NH])=O)c2c(n1)C(NN)N2 + hydrogen atom ([H]) | 116.1

CCOc1nc(C(=O)C2CC3CCCCCC3N2)c[nH]1

- C-O: ethyl radical ([CH2]C) + [O]c1nc(C(=O)C2CC3CCCCCC3N2)c[nH]1 | 60.4
- C-H: CCOc1nc(C(=O)[C]2CC3CCCCCC3N2)c[nH]1 + hydrogen atom ([H]) | 72.3
- C-C: CCOc1nc([C]=O)c[nH]1 + [CH]1CC2CCCCCC2N1 | 80.0
- N-H: CCOC1=NC(C(=O)C2CC3CCCCCC3N2)=C[N]1 + hydrogen atom ([H]) | 89.0
- C-H: CCOc1nc(C(=O)C2CC3CCCCC[C]3N2)c[nH]1 + hydrogen atom ([H]) | 89.5
- C-C: methyl radical ([CH3]) + [CH2]Oc1nc(C(=O)C2CC3CCCCCC3N2)c[nH]1 | 92.0
- C-H: CCOc1nc(C(=O)C2C[C]3CCCCCC3N2)c[nH]1 + hydrogen atom ([H]) | 95.0
- N-H: CCOc1nc(C(=O)C2CC3CCCCCC3[N]2)c[nH]1 + hydrogen atom ([H]) | 95.2
- C-H: CCOc1nc(C(=O)C2CC3[CH]CCCCC3N2)c[nH]1 + hydrogen atom ([H]) | 95.8
- C-H: CCOc1nc(C(=O)C2CC3CC[CH]CCC3N2)c[nH]1 + hydrogen atom ([H]) | 96.0
- C-H: CCOc1nc(C(=O)C2CC3CCC[CH]CC3N2)c[nH]1 + hydrogen atom ([H]) | 96.2
- C-H: CCOc1nc(C(=O)C2CC3CCCC[CH]C3N2)c[nH]1 + hydrogen atom ([H]) | 96.5
- C-H: CCOc1nc(C(=O)C2CC3C[CH]CCCC3N2)c[nH]1 + hydrogen atom ([H]) | 98.1
- C-H: CCOc1nc(C(=O)C2[CH]C3CCCCCC3N2)c[nH]1 + hydrogen atom ([H]) | 98.1
- C-H: C[CH]Oc1nc(C(=O)C2CC3CCCCCC3N2)c[nH]1 + hydrogen atom ([H]) | 98.5
- C-H: [CH2]COc1nc(C(=O)C2CC3CCCCCC3N2)c[nH]1 + hydrogen atom ([H]) | 103.3
- C-C: CCOc1n[c]c[nH]1 + O=[C]C1CC2CCCCCC2N1 | 105.7
- C-O: CC[O] + O=C(c1c[nH][c]n1)C1CC2CCCCCC2N1 | 111.3
- C-H: CCOc1nc(C(=O)C2CC3CCCCCC3N2)[c][nH]1 + hydrogen atom ([H]) | 122.1

CCOc1nc(C(=O)c2nncc(F)n2)nnc1C(C)C

- C-C: C[CH]c1nnc(C(=O)c2nncc(F)n2)nc1OCC + methyl radical ([CH3]) | 75.2
- C-O: ethyl radical ([CH2]C) + CC(C)c1nnc(C(=O)c2nncc(F)n2)nc1[O] | 79.0
- C-H: CCOc1nc(C(=O)c2nncc(F)n2)nnc1[C](C)C + hydrogen atom ([H]) | 86.2
- C-C: methyl radical ([CH3]) + [CH2]Oc1nc(C(=O)c2nncc(F)n2)nnc1C(C)C | 91.4
- C-C: CCOc1nc([C]=O)nnc1C(C)C + Fc1cnn[c]n1 | 93.7
- C-C: CCOc1n[c]nnc1C(C)C + O=[C]c1nncc(F)n1 | 93.9
- C-H: C[CH]Oc1nc(C(=O)c2nncc(F)n2)nnc1C(C)C + hydrogen atom ([H]) | 98.2
- C-C: CCOc1[c]nnc(C(=O)c2nncc(F)n2)n1 + isopropyl radical (C[CH]C) | 101.5
- C-H: [CH2]C(C)c1nnc(C(=O)c2nncc(F)n2)nc1OCC + hydrogen atom ([H]) | 102.3
- C-H: [CH2]COc1nc(C(=O)c2nncc(F)n2)nnc1C(C)C + hydrogen atom ([H]) | 102.9
- C-O: CC[O] + CC(C)c1[c]nc(C(=O)c2nncc(F)n2)nn1 | 106.4
- C-H: CCOc1nc(C(=O)c2nn[c]c(F)n2)nnc1C(C)C + hydrogen atom ([H]) | 110.0
- C-F: CCOc1nc(C(=O)c2n[c]cnn2)nnc1C(C)C + fluorine atom ([F]) | 123.7